Calculated forces (±0.009 eV/Å), one bond to hydrogen stretched or pressed. Atoms in the order of the SMILES, hydrogens last

| molecule | bond | relaxed length (Å) | length (Å) | force on H, away from its neighbour (eV/Å) | energy above the relaxed shape (eV) |
| --- | --- | --- | --- | --- | --- |
| C[C@](O)(C#N)c1ccc(F)cc1 | C1–H14 | 1.09 | 1.31 | -4.03 | 0.54 |
| C[Si](C)(C)/C(O)=C/C(=O)CCC#N | C3–H17 | 1.09 | 1.00 | 3.73 | 0.15 |
| C[Si](C)(C)[C@H](Br)CC1CCC1 | C9–H25 | 1.09 | 1.43 | -4.32 | 0.96 |
| CS(=O)(=O)CC(=O)NCOC(F)(F)F | C9–H22 | 1.08 | 1.30 | -4.06 | 0.54 |
| CN(C)CC(=O)OCOc1ccccc1 | C1–H17 | 1.08 | 1.00 | 3.76 | 0.15 |
| CP(C)/C=C/CO | C4–H14 | 1.09 | 1.31 | -3.95 | 0.53 |